## Vibrations of CC(C)(C)N(NCF)C1(C(F)F)CCC1, C10H19F3N2, calculated (isolated molecules, harmonic)

Vibrational wavenumbers, cm⁻¹: 52, 73, 103, 120, 145, 157, 181, 209, 213, 221, 245, 263, 283, 299, 318, 328, 333, 369, 378, 411, 440, 476, 506, 515, 540, 606, 635, 691, 743, 788, 793, 859, 885, 925, 929, 941, 958, 964, 972, 1006, 1015, 1047, 1059, 1080, 1097, 1115, 1134, 1180, 1199, 1213, 1228, 1245, 1253, 1260, 1270, 1282, 1286, 1302, 1324, 1333, 1388, 1397, 1407, 1418, 1420, 1433, 1471, 1482, 1487, 1494, 1496, 1498, 1512, 1514, 1517, 1526, 1537, 3038, 3049, 3052, 3074, 3084, 3091, 3099, 3114, 3118, 3121, 3127, 3129, 3134, 3142, 3145, 3155, 3165, 3198, 3585
Zero-point energy: 768 kJ/mol
Entropy at 298.15 K (vibrations below 60 cm^-1 counted as 60): 516.6 J/(mol K)
Rotational constants (GHz): 0.669, 0.561, 0.441